Computed effects of one substituent (gas phase, 298.15 K, machine-learned potential, ±0.6 kcal/mol)

Addition of bromine to the C=C bond with BrBr:

substituent    molecule                   product                           reaction enthalpy (kcal/mol)
H              COc1ccc(C2C=CCC2)cc1       COc1ccc(C2CCC(Br)C2Br)cc1         -28.7
methoxymethyl  COCC1=CCCC1c1ccc(OC)cc1    COCC1(Br)C(Br)CCC1c1ccc(OC)cc1    -28.6
ethyl          CCC1=CCCC1c1ccc(OC)cc1     CCC1(Br)C(Br)CCC1c1ccc(OC)cc1     -28.0
dimethylamino  COc1ccc(C2CCC=C2N(C)C)cc1  COc1ccc(C2CCC(Br)C2(Br)N(C)C)cc1  -27.2
fluoro         COc1ccc(C2CCC=C2F)cc1      COc1ccc(C2CCC(Br)C2(F)Br)cc1      -26.9
fluoromethyl   COc1ccc(C2CCC=C2CF)cc1     COc1ccc(C2CCC(Br)C2(Br)CF)cc1     -26.5
mercapto       COc1ccc(C2CCC=C2S)cc1      COc1ccc(C2CCC(Br)C2(S)Br)cc1      -22.5

Bond dissociation enthalpy:

substituent     molecule            product                   bond dissociation enthalpy (kcal/mol)
4-chlorophenyl  FC(Cl)c1ccc(Cl)cc1  [F] + Cl[CH]c1ccc(Cl)cc1  98.7
methoxymethyl   COCC(F)Cl           COC[CH]Cl + [F]           111.5
2-oxopropyl     CC(=O)CC(F)Cl       CC(=O)C[CH]Cl + [F]       111.6
isopropyl       CC(C)C(F)Cl         CC(C)[CH]Cl + [F]         112.5
hydroxymethyl   OCC(F)Cl            OC[CH]Cl + [F]            112.6
2-hydroxyethyl  OCCC(F)Cl           OCC[CH]Cl + [F]           112.6
methoxy         COC(F)Cl            CO[CH]Cl + [F]            115.6
fluoro          FC(F)Cl             [F] + F[CH]Cl             118.3

substituent     molecule                                    product                                              bond dissociation enthalpy (kcal/mol)
H               O=C=CCc1ccc([N+](=O)[O-])cc1                O=C=C[CH]c1ccc([N+](=O)[O-])cc1 + [H]                78.4
acetoxy         CC(=O)OC(=C=O)Cc1ccc([N+](=O)[O-])cc1       CC(=O)OC(=C=O)[CH]c1ccc([N+](=O)[O-])cc1 + [H]       79.6
methyl          CC(=C=O)Cc1ccc([N+](=O)[O-])cc1             CC(=C=O)[CH]c1ccc([N+](=O)[O-])cc1 + [H]             79.9
ethyl           CCC(=C=O)Cc1ccc([N+](=O)[O-])cc1            CCC(=C=O)[CH]c1ccc([N+](=O)[O-])cc1 + [H]            81.8
ethynyl         C#CC(=C=O)Cc1ccc([N+](=O)[O-])cc1           C#CC(=C=O)[CH]c1ccc([N+](=O)[O-])cc1 + [H]           81.9
cyanomethyl     N#CCC(=C=O)Cc1ccc([N+](=O)[O-])cc1          N#CCC(=C=O)[CH]c1ccc([N+](=O)[O-])cc1 + [H]          82.3
nitro           O=C=C(Cc1ccc([N+](=O)[O-])cc1)[N+](=O)[O-]  O=C=C([CH]c1ccc([N+](=O)[O-])cc1)[N+](=O)[O-] + [H]  82.9
methylsulfonyl  CS(=O)(=O)C(=C=O)Cc1ccc([N+](=O)[O-])cc1    CS(=O)(=O)C(=C=O)[CH]c1ccc([N+](=O)[O-])cc1 + [H]    83.1